Calculated geometry and vibrations of N#CCC1=C[C@@H](OC(F)(F)F)C1, C7H6F3NO (gas phase, Å, at the energy minimum)

18
N#CCC1=C[C@@H](OC(F)(F)F)C1 C7H6F3NO
N -0.0988 4.3525 -0.6057
H 2.1253 2.1580 -1.0220
F -2.3560 -3.3192 0.4468
H 1.8409 -0.7672 -0.0916
F -0.2091 -3.2616 0.2459
C 0.4212 3.3591 -0.8849
C 0.8208 -0.5107 -0.3759
H 0.5265 -1.0810 -1.2542
H -1.1700 1.5906 0.9630
C 1.0530 2.0809 -1.2096
O -1.3915 -1.3901 0.4893
C -0.2409 -0.5792 0.7620
C -0.4941 0.8798 0.5131
H 0.9333 1.8882 -2.2771
H 0.1550 -0.8302 1.7447
F -1.1164 -2.8532 2.1450
C 0.4680 0.9621 -0.4154
C -1.2672 -2.6788 0.8268

Vibrational wavenumbers, cm⁻¹: 34, 51, 66, 100, 110, 192, 282, 315, 353, 375, 399, 450, 482, 510, 606, 637, 680, 744, 806, 872, 904, 935, 943, 975, 1020, 1026, 1085, 1144, 1178, 1190, 1223, 1238, 1247, 1263, 1294, 1316, 1386, 1402, 1465, 1481, 1686, 2305, 3052, 3067, 3090, 3097, 3130, 3228
Zero-point energy: 77.8 kcal/mol
Entropy at 298.15 K (vibrations below 60 cm^-1 counted as 60): 442.3 J/(mol K)
Rotational constants (GHz): 2.887, 0.376, 0.360